Vibrations (computed, isolated molecules, harmonic)

CCCc1nnoc1C(=O)C[C@@H]1O[C@H](O)CC[C@@H]1SC, C13H20N2O4S:

Vibrational wavenumbers, cm⁻¹: 17, 21, 38, 55, 66, 83, 96, 121, 139, 149, 159, 166, 182, 208, 217, 252, 258, 297, 310, 329, 344, 400, 412, 417, 434, 454, 470, 498, 537, 588, 615, 658, 676, 701, 705, 734, 737, 772, 808, 819, 826, 878, 894, 903, 923, 943, 973, 978, 992, 996, 1028, 1029, 1037, 1058, 1066, 1081, 1110, 1117, 1140, 1167, 1185, 1204, 1218, 1231, 1247, 1267, 1280, 1285, 1296, 1314, 1345, 1360, 1363, 1371, 1382, 1391, 1393, 1404, 1407, 1418, 1422, 1434, 1458, 1478, 1483, 1485, 1491, 1497, 1499, 1504, 1507, 1513, 1638, 1734, 3021, 3037, 3039, 3043, 3053, 3056, 3064, 3067, 3070, 3076, 3084, 3103, 3111, 3117, 3122, 3125, 3128, 3146, 3160, 3813
Zero-point energy: 207.3 kcal/mol
Entropy at 298.15 K (vibrations below 60 cm^-1 counted as 60): 618.2 J/(mol K)
Rotational constants (GHz): 0.509, 0.197, 0.153

NC(=O)C[C@@H](C(=O)O)c1cccs1, C8H9NO3S:

Vibrational wavenumbers, cm⁻¹: 18, 27, 55, 68, 83, 103, 195, 244, 280, 304, 319, 366, 487, 494, 527, 558, 587, 600, 626, 633, 665, 704, 711, 753, 812, 835, 854, 872, 890, 917, 1012, 1061, 1085, 1100, 1122, 1170, 1195, 1206, 1245, 1278, 1305, 1335, 1395, 1417, 1436, 1459, 1481, 1579, 1633, 1769, 1810, 3059, 3100, 3114, 3211, 3226, 3255, 3604, 3740, 3771
Zero-point energy: 104.0 kcal/mol
Entropy at 298.15 K (vibrations below 60 cm^-1 counted as 60): 479.3 J/(mol K)
Rotational constants (GHz): 1.270, 0.444, 0.411

CC(=O)N[C@@H]1CC[C@@H](C2CC2)C1, C10H17NO:

Vibrational wavenumbers, cm⁻¹: 41, 51, 72, 85, 108, 155, 168, 208, 283, 319, 369, 399, 413, 461, 473, 542, 595, 641, 692, 781, 804, 831, 848, 875, 909, 917, 935, 954, 983, 998, 1010, 1028, 1047, 1059, 1073, 1105, 1121, 1136, 1142, 1147, 1201, 1204, 1223, 1239, 1262, 1281, 1296, 1309, 1320, 1338, 1351, 1362, 1402, 1407, 1446, 1472, 1479, 1484, 1490, 1496, 1506, 1519, 1559, 1737, 3017, 3034, 3047, 3055, 3062, 3071, 3098, 3118, 3123, 3135, 3135, 3140, 3146, 3153, 3226, 3239, 3666
Zero-point energy: 162.4 kcal/mol
Entropy at 298.15 K (vibrations below 60 cm^-1 counted as 60): 465.8 J/(mol K)
Rotational constants (GHz): 1.825, 0.511, 0.456